Calculated bonds broken and formed (gas phase, 298.15 K, bond dissociation enthalpies in kJ/mol, ±2 kJ/mol):

Oc1ccncc1Cl + water (O) -> hydrogen peroxide (OO) + 3-chloropyridine (Clc1cccnc1)
Broken: O-C in Oc1ccncc1Cl 484.0, O-H in water (O) 496.4
Formed: O-O in hydrogen peroxide (OO) 209.5, C-H in 3-chloropyridine (Clc1cccnc1) 476.5
ΔH = 980.4 - 686.0 = 294.4 kJ/mol

Oc1cnccc1C(F)(F)F + chloromethane (CCl) -> methane (C) + Oc1cnc(Cl)cc1C(F)(F)F
Broken: H-C in Oc1cnccc1C(F)(F)F 457.4, C-Cl in chloromethane (CCl) 349.7
Formed: H-C in methane (C) 438.0, C-Cl in Oc1cnc(Cl)cc1C(F)(F)F 389.8
ΔH = 807.1 - 827.8 = -20.7 kJ/mol